Isomers, calculated (gas phase, 298.15 K, machine-learned potential, ±0.9 kJ/mol)

**C9H16F3P**

isomer                            ΔH relative to the lowest isomer listed (kJ/mol)
CP(C)[C@H]1CC[C@@H](C(F)(F)F)CC1  11
CP(C)[C@H]1CC[C@H](C(F)(F)F)CC1   0

**C6H8F3N**

isomer               ΔH relative to the lowest isomer listed (kJ/mol)
CC/N=C\C=C/C(F)(F)F  31
CC/N=C\C=C\C(F)(F)F  17
CC/N=C/C=C\C(F)(F)F  10
CC/N=C/C=C/C(F)(F)F  0